**Bond strengths (calculated, isolated molecules, 298.15 K, from a machine-learned potential, ±0.5 kcal/mol)**

C=CC1CCC(CO)CC1:

{"bond": "C-H", "radicals_formed": "C=C[C]1CCC(CO)CC1 + [H]", "bond_dissociation_enthalpy_kcal_per_mol": 83.8}
{"bond": "C-C", "radicals_formed": "C=CC1CC[CH]CC1 + [CH2]O", "bond_dissociation_enthalpy_kcal_per_mol": 86.0}
{"bond": "C-O", "radicals_formed": "[CH2]C1CCC(C=C)CC1 + [OH]", "bond_dissociation_enthalpy_kcal_per_mol": 94.1}
{"bond": "C-H", "radicals_formed": "C=CC1CCC([CH]O)CC1 + [H]", "bond_dissociation_enthalpy_kcal_per_mol": 95.2}
{"bond": "C-H", "radicals_formed": "C=CC1CC[C](CO)CC1 + [H]", "bond_dissociation_enthalpy_kcal_per_mol": 97.6}
{"bond": "C-H", "radicals_formed": "C=CC1C[CH]C(CO)CC1 + [H]", "bond_dissociation_enthalpy_kcal_per_mol": 99.3}
{"bond": "C-H", "radicals_formed": "C=CC1[CH]CC(CO)CC1 + [H]", "bond_dissociation_enthalpy_kcal_per_mol": 99.4}
{"bond": "C-C", "radicals_formed": "[CH]=C + OCC1CC[CH]CC1", "bond_dissociation_enthalpy_kcal_per_mol": 100.0}
{"bond": "O-H", "radicals_formed": "C=CC1CCC(C[O])CC1 + [H]", "bond_dissociation_enthalpy_kcal_per_mol": 104.4}
{"bond": "C-H", "radicals_formed": "C=[C]C1CCC(CO)CC1 + [H]", "bond_dissociation_enthalpy_kcal_per_mol": 107.8}
{"bond": "C-H", "radicals_formed": "[CH]=CC1CCC(CO)CC1 + [H]", "bond_dissociation_enthalpy_kcal_per_mol": 111.0}

C=CC1CCC(NC(C)=O)CC1:

{"bond": "C-H", "radicals_formed": "C=C[C]1CCC(NC(C)=O)CC1 + [H]", "bond_dissociation_enthalpy_kcal_per_mol": 83.9}
{"bond": "C-C", "radicals_formed": "C=CC1CCC(N[C]=O)CC1 + [CH3]", "bond_dissociation_enthalpy_kcal_per_mol": 88.0}
{"bond": "C-H", "radicals_formed": "C=CC1CC[C](NC(C)=O)CC1 + [H]", "bond_dissociation_enthalpy_kcal_per_mol": 95.3}
{"bond": "C-N", "radicals_formed": "C=CC1CC[CH]CC1 + CC([NH])=O", "bond_dissociation_enthalpy_kcal_per_mol": 96.7}
{"bond": "C-N", "radicals_formed": "C=CC1CCC([NH])CC1 + C[C]=O", "bond_dissociation_enthalpy_kcal_per_mol": 96.9}
{"bond": "C-H", "radicals_formed": "[CH2]C(=O)NC1CCC(C=C)CC1 + [H]", "bond_dissociation_enthalpy_kcal_per_mol": 98.9}
{"bond": "C-H", "radicals_formed": "C=CC1[CH]CC(NC(C)=O)CC1 + [H]", "bond_dissociation_enthalpy_kcal_per_mol": 99.4}
{"bond": "C-H", "radicals_formed": "C=CC1C[CH]C(NC(C)=O)CC1 + [H]", "bond_dissociation_enthalpy_kcal_per_mol": 99.4}
{"bond": "C-C", "radicals_formed": "[CH]=C + CC(=O)NC1CC[CH]CC1", "bond_dissociation_enthalpy_kcal_per_mol": 100.0}
{"bond": "N-H", "radicals_formed": "C=CC1CCC([N]C(C)=O)CC1 + [H]", "bond_dissociation_enthalpy_kcal_per_mol": 107.2}
{"bond": "C-H", "radicals_formed": "C=[C]C1CCC(NC(C)=O)CC1 + [H]", "bond_dissociation_enthalpy_kcal_per_mol": 107.9}
{"bond": "C-H", "radicals_formed": "[CH]=CC1CCC(NC(C)=O)CC1 + [H]", "bond_dissociation_enthalpy_kcal_per_mol": 111.0}

C=CCC1CCC(C=C)CC1:

{"bond": "C-C", "radicals_formed": "[CH2]C=C + C=CC1CC[CH]CC1", "bond_dissociation_enthalpy_kcal_per_mol": 74.6}
{"bond": "C-H", "radicals_formed": "C=CCC1CC[C](C=C)CC1 + [H]", "bond_dissociation_enthalpy_kcal_per_mol": 83.8}
{"bond": "C-H", "radicals_formed": "C=C[CH]C1CCC(C=C)CC1 + [H]", "bond_dissociation_enthalpy_kcal_per_mol": 85.1}
{"bond": "C-H", "radicals_formed": "C=CC[C]1CCC(C=C)CC1 + [H]", "bond_dissociation_enthalpy_kcal_per_mol": 97.8}
{"bond": "C-H", "radicals_formed": "C=CCC1C[CH]C(C=C)CC1 + [H]", "bond_dissociation_enthalpy_kcal_per_mol": 99.3}
{"bond": "C-H", "radicals_formed": "C=CCC1[CH]CC(C=C)CC1 + [H]", "bond_dissociation_enthalpy_kcal_per_mol": 99.5}
{"bond": "C-C", "radicals_formed": "C=CCC1CC[CH]CC1 + [CH]=C", "bond_dissociation_enthalpy_kcal_per_mol": 100.0}
{"bond": "C-C", "radicals_formed": "[CH]=C + [CH2]C1CCC(C=C)CC1", "bond_dissociation_enthalpy_kcal_per_mol": 100.7}
{"bond": "C-H", "radicals_formed": "C=[C]CC1CCC(C=C)CC1 + [H]", "bond_dissociation_enthalpy_kcal_per_mol": 107.6}
{"bond": "C-H", "radicals_formed": "C=[C]C1CCC(CC=C)CC1 + [H]", "bond_dissociation_enthalpy_kcal_per_mol": 107.8}
{"bond": "C-H", "radicals_formed": "[CH]=CC1CCC(CC=C)CC1 + [H]", "bond_dissociation_enthalpy_kcal_per_mol": 111.0}
{"bond": "C-H", "radicals_formed": "[CH]=CCC1CCC(C=C)CC1 + [H]", "bond_dissociation_enthalpy_kcal_per_mol": 111.1}

C=CCC1CCC(P(C)C)CC1:

{"bond": "C-P", "radicals_formed": "C=CCC1CC[CH]CC1 + C[P]C", "bond_dissociation_enthalpy_kcal_per_mol": 71.4}
{"bond": "C-P", "radicals_formed": "C=CCC1CCC([P]C)CC1 + [CH3]", "bond_dissociation_enthalpy_kcal_per_mol": 74.5}
{"bond": "C-C", "radicals_formed": "[CH2]C=C + CP(C)C1CC[CH]CC1", "bond_dissociation_enthalpy_kcal_per_mol": 74.7}
{"bond": "C-H", "radicals_formed": "C=C[CH]C1CCC(P(C)C)CC1 + [H]", "bond_dissociation_enthalpy_kcal_per_mol": 85.7}
{"bond": "C-H", "radicals_formed": "C=CCC1CC[C](P(C)C)CC1 + [H]", "bond_dissociation_enthalpy_kcal_per_mol": 94.3}
{"bond": "C-H", "radicals_formed": "[CH2]P(C)C1CCC(CC=C)CC1 + [H]", "bond_dissociation_enthalpy_kcal_per_mol": 97.2}
{"bond": "C-H", "radicals_formed": "C=CC[C]1CCC(P(C)C)CC1 + [H]", "bond_dissociation_enthalpy_kcal_per_mol": 97.8}
{"bond": "C-H", "radicals_formed": "C=CCC1C[CH]C(P(C)C)CC1 + [H]", "bond_dissociation_enthalpy_kcal_per_mol": 97.9}
{"bond": "C-H", "radicals_formed": "C=CCC1[CH]CC(P(C)C)CC1 + [H]", "bond_dissociation_enthalpy_kcal_per_mol": 99.2}
{"bond": "C-C", "radicals_formed": "[CH]=C + [CH2]C1CCC(P(C)C)CC1", "bond_dissociation_enthalpy_kcal_per_mol": 100.6}
{"bond": "C-H", "radicals_formed": "C=[C]CC1CCC(P(C)C)CC1 + [H]", "bond_dissociation_enthalpy_kcal_per_mol": 107.6}
{"bond": "C-H", "radicals_formed": "[CH]=CCC1CCC(P(C)C)CC1 + [H]", "bond_dissociation_enthalpy_kcal_per_mol": 111.1}

C=CCC1CCC(S)CC1:

{"bond": "C-C", "radicals_formed": "[CH2]C=C + SC1CC[CH]CC1", "bond_dissociation_enthalpy_kcal_per_mol": 74.6}
{"bond": "C-S", "radicals_formed": "C=CCC1CC[CH]CC1 + [SH]", "bond_dissociation_enthalpy_kcal_per_mol": 75.1}
{"bond": "C-H", "radicals_formed": "C=C[CH]C1CCC(S)CC1 + [H]", "bond_dissociation_enthalpy_kcal_per_mol": 85.2}
{"bond": "S-H", "radicals_formed": "C=CCC1CCC([S])CC1 + [H]", "bond_dissociation_enthalpy_kcal_per_mol": 87.7}
{"bond": "C-H", "radicals_formed": "C=CCC1CC[C](S)CC1 + [H]", "bond_dissociation_enthalpy_kcal_per_mol": 93.3}
{"bond": "C-H", "radicals_formed": "C=CC[C]1CCC(S)CC1 + [H]", "bond_dissociation_enthalpy_kcal_per_mol": 97.9}
{"bond": "C-H", "radicals_formed": "C=CCC1[CH]CC(S)CC1 + [H]", "bond_dissociation_enthalpy_kcal_per_mol": 99.2}
{"bond": "C-H", "radicals_formed": "C=CCC1C[CH]C(S)CC1 + [H]", "bond_dissociation_enthalpy_kcal_per_mol": 99.3}
{"bond": "C-C", "radicals_formed": "[CH]=C + [CH2]C1CCC(S)CC1", "bond_dissociation_enthalpy_kcal_per_mol": 100.9}
{"bond": "C-H", "radicals_formed": "C=[C]CC1CCC(S)CC1 + [H]", "bond_dissociation_enthalpy_kcal_per_mol": 107.7}
{"bond": "C-H", "radicals_formed": "[CH]=CCC1CCC(S)CC1 + [H]", "bond_dissociation_enthalpy_kcal_per_mol": 111.4}

C=CCC1CCC(c2ccco2)CC1:

{"bond": "C-C", "radicals_formed": "[CH2]C=C + [CH]1CCC(c2ccco2)CC1", "bond_dissociation_enthalpy_kcal_per_mol": 74.4}
{"bond": "C-H", "radicals_formed": "C=CCC1CC[C](c2ccco2)CC1 + [H]", "bond_dissociation_enthalpy_kcal_per_mol": 83.6}
{"bond": "C-H", "radicals_formed": "C=C[CH]C1CCC(c2ccco2)CC1 + [H]", "bond_dissociation_enthalpy_kcal_per_mol": 85.4}
{"bond": "C-H", "radicals_formed": "C=CC[C]1CCC(c2ccco2)CC1 + [H]", "bond_dissociation_enthalpy_kcal_per_mol": 97.7}
{"bond": "C-H", "radicals_formed": "C=CCC1[CH]CC(c2ccco2)CC1 + [H]", "bond_dissociation_enthalpy_kcal_per_mol": 99.2}
{"bond": "C-H", "radicals_formed": "C=CCC1C[CH]C(c2ccco2)CC1 + [H]", "bond_dissociation_enthalpy_kcal_per_mol": 99.7}
{"bond": "C-C", "radicals_formed": "[CH]=C + [CH2]C1CCC(c2ccco2)CC1", "bond_dissociation_enthalpy_kcal_per_mol": 100.6}
{"bond": "C-H", "radicals_formed": "C=[C]CC1CCC(c2ccco2)CC1 + [H]", "bond_dissociation_enthalpy_kcal_per_mol": 107.6}
{"bond": "C-H", "radicals_formed": "[CH]=CCC1CCC(c2ccco2)CC1 + [H]", "bond_dissociation_enthalpy_kcal_per_mol": 111.1}
{"bond": "C-C", "radicals_formed": "C=CCC1CC[CH]CC1 + [c]1ccco1", "bond_dissociation_enthalpy_kcal_per_mol": 111.6}
{"bond": "C-H", "radicals_formed": "C=CCC1CCC(c2cc[c]o2)CC1 + [H]", "bond_dissociation_enthalpy_kcal_per_mol": 119.5}
{"bond": "C-H", "radicals_formed": "C=CCC1CCC(c2c[c]co2)CC1 + [H]", "bond_dissociation_enthalpy_kcal_per_mol": 119.6}
{"bond": "C-H", "radicals_formed": "C=CCC1CCC(c2[c]cco2)CC1 + [H]", "bond_dissociation_enthalpy_kcal_per_mol": 119.8}

C=CCC1CCCCC1:

{"bond": "C-C", "radicals_formed": "[CH2]C=C + [CH]1CCCCC1", "bond_dissociation_enthalpy_kcal_per_mol": 72.8}
{"bond": "C-H", "radicals_formed": "C=C[CH]C1CCCCC1 + [H]", "bond_dissociation_enthalpy_kcal_per_mol": 83.9}
{"bond": "C-H", "radicals_formed": "C=CC[C]1CCCCC1 + [H]", "bond_dissociation_enthalpy_kcal_per_mol": 96.1}
{"bond": "C-H", "radicals_formed": "C=CCC1C[CH]CCC1 + [H]", "bond_dissociation_enthalpy_kcal_per_mol": 97.2}
{"bond": "C-H", "radicals_formed": "C=CCC1CC[CH]CC1 + [H]", "bond_dissociation_enthalpy_kcal_per_mol": 97.4}
{"bond": "C-H", "radicals_formed": "C=CCC1[CH]CCCC1 + [H]", "bond_dissociation_enthalpy_kcal_per_mol": 97.6}
{"bond": "C-C", "radicals_formed": "[CH]=C + [CH2]C1CCCCC1", "bond_dissociation_enthalpy_kcal_per_mol": 98.9}
{"bond": "C-H", "radicals_formed": "C=[C]CC1CCCCC1 + [H]", "bond_dissociation_enthalpy_kcal_per_mol": 105.9}
{"bond": "C-H", "radicals_formed": "[CH]=CCC1CCCCC1 + [H]", "bond_dissociation_enthalpy_kcal_per_mol": 109.5}

CC#CC1CCC(CCO)CC1:

{"bond": "C-C", "radicals_formed": "[CH2]C1CCC(C#CC)CC1 + [CH2]O", "bond_dissociation_enthalpy_kcal_per_mol": 86.1}
{"bond": "C-H", "radicals_formed": "CC#C[C]1CCC(CCO)CC1 + [H]", "bond_dissociation_enthalpy_kcal_per_mol": 87.2}
{"bond": "C-C", "radicals_formed": "CC#CC1CC[CH]CC1 + [CH2]CO", "bond_dissociation_enthalpy_kcal_per_mol": 88.8}
{"bond": "C-H", "radicals_formed": "[CH2]C#CC1CCC(CCO)CC1 + [H]", "bond_dissociation_enthalpy_kcal_per_mol": 90.6}
{"bond": "C-O", "radicals_formed": "[CH2]CC1CCC(C#CC)CC1 + [OH]", "bond_dissociation_enthalpy_kcal_per_mol": 93.6}
{"bond": "C-H", "radicals_formed": "CC#CC1CCC(C[CH]O)CC1 + [H]", "bond_dissociation_enthalpy_kcal_per_mol": 94.5}
{"bond": "C-H", "radicals_formed": "CC#CC1CC[C](CCO)CC1 + [H]", "bond_dissociation_enthalpy_kcal_per_mol": 97.5}
{"bond": "C-H", "radicals_formed": "CC#CC1C[CH]C(CCO)CC1 + [H]", "bond_dissociation_enthalpy_kcal_per_mol": 99.0}
{"bond": "C-H", "radicals_formed": "CC#CC1CCC([CH]CO)CC1 + [H]", "bond_dissociation_enthalpy_kcal_per_mol": 99.6}
{"bond": "C-H", "radicals_formed": "CC#CC1[CH]CC(CCO)CC1 + [H]", "bond_dissociation_enthalpy_kcal_per_mol": 100.3}
{"bond": "O-H", "radicals_formed": "CC#CC1CCC(CC[O])CC1 + [H]", "bond_dissociation_enthalpy_kcal_per_mol": 104.9}
{"bond": "C-C", "radicals_formed": "[C]#CC + OCCC1CC[CH]CC1", "bond_dissociation_enthalpy_kcal_per_mol": 123.9}
{"bond": "C-C", "radicals_formed": "[CH3] + [C]#CC1CCC(CCO)CC1", "bond_dissociation_enthalpy_kcal_per_mol": 124.7}